## Proton affinities of C#CCC#CCN(C)C, computed (isolated molecules, 298.15 K, ±2 kJ/mol)

ion formed: atom, proton affinity (kJ/mol)
- C#CCC#CC[NH+](C)C: N, 953